## Enthalpies of homolysis of CSc1cc(=O)c2ccccc2o1 (calculated, gas phase, 298.15 K, machine-learned potential, ±2 kJ/mol)

bond: radicals formed, enthalpy of homolysis (kJ/mol)
- C-S: [CH3] (methyl radical) + O=c1cc([S])oc2ccccc12, 288.2
- C-S: C[S] + O=c1c[c]oc2ccccc12, 363.1
- C-H: [CH2]Sc1cc(=O)c2ccccc2o1 + [H] (hydrogen atom), 398.3
- C-H: CSc1[c]c(=O)c2ccccc2o1 + [H] (hydrogen atom), 480.7
- C-H: CSc1cc(=O)c2[c]cccc2o1 + [H] (hydrogen atom), 483.1
- C-H: CSc1cc(=O)c2c[c]ccc2o1 + [H] (hydrogen atom), 475.0
- C-H: CSc1cc(=O)c2cc[c]cc2o1 + [H] (hydrogen atom), 473.3
- C-H: CSc1cc(=O)c2ccc[c]c2o1 + [H] (hydrogen atom), 481.2